Conformers of C#Cc1nccnc1/C=N\O (computed, isolated molecules, atoms numbered as in the SMILES, hydrogens last, ±0.1 kcal/mol)

conformer: shape, ΔE (kcal/mol)
- 1: N7-C8-C9-N10 -1°; C9-N10-O11-H16 0°; hydrogen bond O11-H···N7 1.76 Å, 0.00
- 2: N7-C8-C9-N10 -122°; C9-N10-O11-H16 -179°, 3.24
- 3: N7-C8-C9-N10 -51°; C9-N10-O11-H16 -178°, 3.95